**Tautomeric equilibria (computed, isolated molecules, 298.15 K, machine-learned potential, ±2 kJ/mol)**

tautomer A: tautomer B, ΔH (A to B) (kJ/mol), ΔG (A to B) (kJ/mol), B at equilibrium (%)
CS(=O)(=O)CCC=C(N)O: CS(=O)(=O)CCCC(N)=O, -95, -96, >99
CS(=O)(=O)CCCC(=N)O: CS(=O)(=O)CCCC(N)=O, -59, -59, >99
C=C(O)OC(CCO)CCO: CC(=O)OC(CCO)CCO, -107, -114, >99
NCC=C(O)c1cccc(-c2ccccc2)c1: NCCC(=O)c1cccc(-c2ccccc2)c1, -31, -33, >99
CCN=C(O)OCF: CCNC(=O)OCF, -85, -86, >99
CCC=C(O)N(C)COC: CCCC(=O)N(C)COC, -102, -102, >99
CSCC(O)=CC(=O)B(O)O: CSCC(=O)C=C(O)B(O)O, -15, -15, >99
CSC=C(O)CC(=O)B(O)O: CSCC(=O)C=C(O)B(O)O, -59, -56, >99
CSC=C(O)C=C(O)B(O)O: CSCC(=O)C=C(O)B(O)O, -41, -40, >99
CSCC(=O)CC(=O)B(O)O: CSCC(=O)C=C(O)B(O)O, -22, -21, >99
CC(O)=NCC(=N)c1ccc([N+](=O)[O-])cc1: CC(=O)NCC(=N)c1ccc([N+](=O)[O-])cc1, -45, -49, >99
CC(O)=NC=C(N)c1ccc([N+](=O)[O-])cc1: CC(=O)NCC(=N)c1ccc([N+](=O)[O-])cc1, -29, -29, >99
C=C(O)NC=C(N)c1ccc([N+](=O)[O-])cc1: CC(=O)NCC(=N)c1ccc([N+](=O)[O-])cc1, -96, -96, >99
CC(=O)NC=C(N)c1ccc([N+](=O)[O-])cc1: CC(=O)NCC(=N)c1ccc([N+](=O)[O-])cc1, 4, 3, 26